## Heats of reaction, computed (isolated molecules, 298.15 K, ±0.03 eV)

reaction: reaction enthalpy (eV); ΔG (eV)
CC(CF)CN(C)C + chlorine (ClCl) -> CC(CF)CN(C)CCl + hydrogen chloride (Cl): -1.482; -1.455
CC(CF)CN(C)C + methane (C) -> CCCF + CCN(C)C: 0.193; 0.097
CC(CF)CN(C)C + methane (C) -> CC(C)CF + trimethylamine (CN(C)C): 0.167; 0.112
CC(CF)CN(C)C + chlorine (ClCl) -> CN(C)CC(CF)CCl + hydrogen chloride (Cl): -1.234; -1.205